## Computed enthalpies of homolysis of C[Si](C)(C)C=CBr (gas phase, 298.15 K, machine-learned potential, ±1.8 kJ/mol)

bond: radicals formed; enthalpy of homolysis (kJ/mol)
C-Br: [CH]=C[Si](C)(C)C + bromine atom, [Br]; 325
C-Si: methyl radical, [CH3] + C[Si](C)C=CBr; 383
C-H: C[Si](C)(C)[C]=CBr + hydrogen atom, [H]; 418
C-H: [CH2][Si](C)(C)C=CBr + hydrogen atom, [H]; 424
C-Si: C[Si](C)C + [CH]=CBr; 426
C-H: C[Si](C)(C)C=[C]Br + hydrogen atom, [H]; 438